**Isomers (computed, gas phase, 298.15 K)**

C5H10O3Si (±0.8 kJ/mol)

{"isomer": "O=C([SiH3])/C=C/[C@@H](O)CO", "enthalpy_above_the_lowest_of_these_kj_per_mol": 0}
{"isomer": "O=C([SiH3])/C=C\\[C@@H](O)CO", "enthalpy_above_the_lowest_of_these_kj_per_mol": 4}

C13H12BrN3O4S2 (±1.4 kJ/mol)

{"isomer": "O=C(O)c1scc2c1N[C@@](O)(Br)[C@@H]2O[C@@H]1CCc2nsnc2C1", "enthalpy_above_the_lowest_of_these_kj_per_mol": 0}
{"isomer": "O=C(O)c1scc2c1N[C@@](O)(Br)[C@@H]2O[C@H]1CCc2nsnc2C1", "enthalpy_above_the_lowest_of_these_kj_per_mol": 3}
{"isomer": "O=C(O)c1scc2c1N[C@@](O)(Br)[C@H]2O[C@@H]1CCc2nsnc2C1", "enthalpy_above_the_lowest_of_these_kj_per_mol": 4}
{"isomer": "O=C(O)c1scc2c1N[C@@](O)(Br)[C@H]2O[C@H]1CCc2nsnc2C1", "enthalpy_above_the_lowest_of_these_kj_per_mol": 4}

C12H12N2O (±3 kJ/mol)

{"isomer": "N#C[C@@H]1CC[C@H](c2ccc(N)cc2)C1=O", "enthalpy_above_the_lowest_of_these_kj_per_mol": 0}
{"isomer": "N#CN1CC[C@@H](c2ccccc2)CC1=O", "enthalpy_above_the_lowest_of_these_kj_per_mol": 3}
{"isomer": "CC#C[C@@H]1NC(=O)[C@H]1c1ccc(N)cc1", "enthalpy_above_the_lowest_of_these_kj_per_mol": 153}
{"isomer": "C=C[C@@H](C#N)N/C=C\\Oc1ccccc1", "enthalpy_above_the_lowest_of_these_kj_per_mol": 191}